Computed bond dissociation enthalpy by substituent (gas phase, 298.15 K, ±2 kJ/mol):

| substituent | molecule | product | bond dissociation enthalpy (kJ/mol) |
| --- | --- | --- | --- |
| amino | C#Cc1ccc2c(N)c[nH]c2c1 | C#Cc1ccc2c(N)[c][nH]c2c1 + [H] | 462.6 |
| acetamido | C#Cc1ccc2c(NC(C)=O)c[nH]c2c1 | C#Cc1ccc2c(NC(C)=O)[c][nH]c2c1 + [H] | 487.6 |
| methylthio | C#Cc1ccc2c(SC)c[nH]c2c1 | C#Cc1ccc2c(SC)[c][nH]c2c1 + [H] | 490.0 |
| acetyl | C#Cc1ccc2c(C(C)=O)c[nH]c2c1 | C#Cc1ccc2c(C(C)=O)[c][nH]c2c1 + [H] | 497.3 |
| vinyl | C#Cc1ccc2c(C=C)c[nH]c2c1 | C#Cc1ccc2c(C=C)[c][nH]c2c1 + [H] | 499.8 |
| acetoxy | C#Cc1ccc2c(OC(C)=O)c[nH]c2c1 | C#Cc1ccc2c(OC(C)=O)[c][nH]c2c1 + [H] | 502.4 |
| fluoro | C#Cc1ccc2c(F)c[nH]c2c1 | C#Cc1ccc2c(F)[c][nH]c2c1 + [H] | 505.6 |
| trifluoromethyl | C#Cc1ccc2c(C(F)(F)F)c[nH]c2c1 | C#Cc1ccc2c(C(F)(F)F)[c][nH]c2c1 + [H] | 505.6 |

| substituent | molecule | product | bond dissociation enthalpy (kJ/mol) |
| --- | --- | --- | --- |
| 4-aminophenyl | C#CC1=CC(c2ccc(N)cc2)C1 | C#CC1=C[C](c2ccc(N)cc2)C1 + [H] | 321.8 |
| 4-fluorophenyl | C#CC1=CC(c2ccc(F)cc2)C1 | C#CC1=C[C](c2ccc(F)cc2)C1 + [H] | 325.8 |
| carboxy | C#CC1=CC(C(=O)O)C1 | C#CC1=C[C](C(=O)O)C1 + [H] | 344.4 |
| methoxy | C#CC1=CC(OC)C1 | C#CC1=C[C](OC)C1 + [H] | 344.7 |
| cyanomethyl | C#CC1=CC(CC#N)C1 | C#CC1=C[C](CC#N)C1 + [H] | 361.7 |
| H | C#CC1=CCC1 | C#CC1=C[CH]C1 + [H] | 362.1 |

| substituent | molecule | product | bond dissociation enthalpy (kJ/mol) |
| --- | --- | --- | --- |
| H | CC(=O)Cc1ccccc1 | CC(=O)Cc1c[c]ccc1 + [H] | 471.2 |
| acetamido | CC(=O)Cc1cccc(NC(C)=O)c1 | CC(=O)Cc1c[c]cc(NC(C)=O)c1 + [H] | 471.3 |
| 2-thienyl | CC(=O)Cc1cccc(-c2cccs2)c1 | CC(=O)Cc1c[c]cc(-c2cccs2)c1 + [H] | 471.8 |
| bromo | CC(=O)Cc1cccc(Br)c1 | CC(=O)Cc1c[c]cc(Br)c1 + [H] | 472.0 |
| carbamoyl | CC(=O)Cc1cccc(C(N)=O)c1 | CC(=O)Cc1c[c]cc(C(N)=O)c1 + [H] | 472.1 |
| trifluoromethoxy | CC(=O)Cc1cccc(OC(F)(F)F)c1 | CC(=O)Cc1c[c]cc(OC(F)(F)F)c1 + [H] | 473.4 |